Computed reaction energies (isolated molecules, 298.15 K, from a machine-learned potential, ±3 kJ/mol)

reaction	type	reaction enthalpy (kJ/mol)	Gibbs energy of reaction (kJ/mol)
CN(C)C1COC(C#N)C1 + ClCl (chlorine) ⇌ CN(C)C1CC(C#N)OC1Cl + Cl (hydrogen chloride)	chlorination of a saturated carbon	-134.1	-130.2
CN(C)C1COC(C#N)C1 + O (water) ⇌ CN(C)C1COC(C(N)=O)C1	addition of water to the C≡N bond	-95.5	-47.7
CN(C)CC#CCCc1ccccc1 + ClCl (chlorine) ⇌ CN(C)CC#CCCc1cccc(Cl)c1 + Cl (hydrogen chloride)	chlorination of the aromatic ring	-127.6	-124.0
CN(C)CC#CCCc1ccccc1 + O[N+](=O)[O-] (nitric acid) ⇌ CN(C)CC#CCCc1ccc([N+](=O)[O-])cc1 + O (water)	nitration of the aromatic ring with nitric acid	-131.6	-123.8
CC=CC=CC=CCOC + BrBr (bromine) ⇌ CC=CC=CC(Br)C(Br)COC	addition of bromine to the C=C bond	-98.5	-49.1
CC=CC=CC=CCOC + [H][H] (hydrogen) ⇌ CCCC=CC=CCOC	hydrogenation of the C=C bond	-95.3	-60.0
CCNC(=O)C(N)F + C (methane) ⇌ CC (ethane) + CNC(=O)C(N)F	exchange of groups with methane	18.8	13.0
CCNC(=O)C(N)F + ClCl (chlorine) ⇌ NC(F)C(=O)NCCCl + Cl (hydrogen chloride)	chlorination of a saturated carbon	-120.5	-117.3
CSCC(N)(C#N)N(C)C + C (methane) ⇌ CN(C)C(C)(N)C#N + CSC (dimethyl sulfide)	exchange of groups with methane	12.8	3.6
CSCC(N)(C#N)N(C)C + O (water) ⇌ CSCC(N)(C(N)=O)N(C)C	addition of water to the C≡N bond	-92.0	-41.2
C=CCCOCCCl + O (water) ⇌ OCCCCOCCCl	addition of water to the C=C bond	-35.8	16.2
C=CCCOCCCl + Cl (hydrogen chloride) ⇌ ClCCCCOCCCl	addition of hydrogen chloride to the C=C bond	-60.4	-12.4